Heats of reaction (calculated, isolated molecules, 298.15 K, from a machine-learned potential, ±0.02 eV)

reaction                                                                            type                                        ΔH (eV)  Gibbs energy of reaction (eV)
O=C1NCC1Oc1ccccc1 + chlorine, ClCl ⇌ O=C1NCC1(Cl)Oc1ccccc1 + hydrogen chloride, Cl  chlorination of a saturated carbon          -1.287   -1.245
O=C1NCC1S + chlorine, ClCl ⇌ O=C1NCC1(S)Cl + hydrogen chloride, Cl                  chlorination of a saturated carbon          -1.186   -1.150
O=C1NCC1[N+](=O)[O-] + 3 hydrogen, [H][H] ⇌ NC1CNC1=O + 2 water, O                  reduction of the nitro group with hydrogen  -4.717   -4.578
O=C1NCC1[SiH3] + chlorine, ClCl ⇌ O=C1NC(Cl)C1[SiH3] + hydrogen chloride, Cl        chlorination of a saturated carbon          -1.353   -1.314